Geometry and vibrations, computed (gas phase, Å, at the energy minimum):

**C=C[C@@H](OC/C=C/CC(C)=O)P(C)C, C11H19O2P**

33
C11H19O2P
H -1.1851 -4.0034 -0.9230
H -0.0216 0.9942 2.1976
H -0.3925 1.2117 -2.1865
H -1.7218 -2.3454 -1.3257
C -0.5459 1.3639 1.3121
O 0.3765 1.6040 0.2507
H 2.5778 2.4280 -2.9581
H -0.1843 -0.5431 -2.3989
C 1.2846 0.5352 0.0604
H 0.4328 0.5635 -3.6231
C -2.9087 -1.7341 1.0861
H 2.1395 2.5380 1.7448
C 2.3144 2.2556 -1.9152
C -1.6177 0.4078 0.8968
O -2.6493 -4.1051 1.1303
H -3.5766 -1.9564 1.9171
H -1.2190 -1.0517 2.3361
H -2.2271 0.7070 0.0495
C -1.3565 -3.0037 -0.5374
H -3.4956 -1.3054 0.2702
H 1.4805 2.8981 -1.6373
H 3.6302 1.6437 2.3901
C 2.4557 0.5990 0.9947
H -0.4129 -2.5851 -0.1845
C -2.3347 -3.0598 0.6081
H 3.0911 -0.2793 1.0032
C 2.7589 1.6520 1.7521
H 3.1788 2.5019 -1.3005
H -0.9718 2.3392 1.5463
H 0.7672 -0.4236 0.2021
P 1.8994 0.4833 -1.6988
C 0.2755 0.4332 -2.5530
C -1.8418 -0.7634 1.4936

Vibrational wavenumbers, cm⁻¹: 6, 28, 34, 41, 65, 93, 105, 117, 135, 170, 173, 190, 200, 210, 248, 262, 299, 321, 336, 367, 395, 432, 498, 542, 583, 594, 642, 692, 731, 779, 782, 837, 842, 881, 889, 908, 931, 941, 961, 973, 986, 1007, 1022, 1023, 1027, 1059, 1098, 1128, 1147, 1191, 1221, 1263, 1284, 1299, 1308, 1313, 1323, 1328, 1348, 1361, 1393, 1400, 1441, 1460, 1467, 1468, 1472, 1475, 1483, 1485, 1502, 1684, 1716, 1775, 2981, 3029, 3032, 3038, 3040, 3044, 3093, 3108, 3112, 3121, 3128, 3129, 3133, 3135, 3144, 3150, 3163, 3165, 3247
Zero-point energy: 174.7 kcal/mol
Entropy at 298.15 K (vibrations below 60 cm^-1 counted as 60): 574.7 J/(mol K)
Rotational constants (GHz): 0.900, 0.307, 0.273

**C=C[C@@H](OC/C=C\CC(C)=O)P(C)C, C11H19O2P**

33
C11H19O2P
H -1.9780 0.8535 -3.2943
P -0.5647 1.9732 2.2375
H 2.0648 -1.0853 0.5267
C 0.5784 -1.9503 -0.7318
H 1.3051 -1.7600 -3.9556
C -1.7761 0.7297 2.8276
H -0.9918 0.3844 -1.8780
H -2.6963 1.2447 3.1012
O -0.9631 -0.9912 -4.7175
C -0.9804 0.6074 -2.9450
H 1.4491 1.4562 1.0389
H -0.3233 1.4668 -3.0915
H -0.0582 -3.0560 -2.3718
H 2.1098 0.9814 3.3510
C -1.3324 2.4056 0.6276
C 1.5085 0.2653 2.8026
C -0.4326 -0.5628 -3.7180
O 0.2223 -0.1840 0.7853
H -1.3869 0.2338 3.7153
C 0.8242 -1.2078 -3.1507
C 0.4294 -2.1454 -2.0444
H 0.2130 -2.7124 -0.0534
H -1.6159 1.5139 0.0709
H 1.5028 -0.4352 -2.7934
C 0.7671 0.8198 1.6219
H 0.8229 -1.7200 2.6847
C 1.2026 -0.7691 -0.0688
H 1.5462 -0.0225 -0.7900
H 1.9677 -1.3324 4.0896
H -1.9890 -0.0150 2.0618
H -2.2178 3.0131 0.8113
H -0.6365 2.9991 0.0346
C 1.4291 -0.9987 3.2155

Vibrational wavenumbers, cm⁻¹: 8, 27, 39, 49, 66, 94, 104, 125, 138, 169, 176, 191, 205, 218, 246, 276, 286, 310, 346, 384, 390, 483, 519, 554, 591, 606, 660, 692, 731, 732, 782, 829, 838, 886, 904, 913, 935, 940, 947, 973, 995, 1010, 1022, 1028, 1028, 1052, 1073, 1125, 1143, 1186, 1219, 1251, 1269, 1288, 1301, 1309, 1313, 1324, 1346, 1393, 1398, 1441, 1449, 1462, 1468, 1473, 1475, 1483, 1486, 1489, 1524, 1683, 1711, 1778, 2964, 3012, 3034, 3037, 3038, 3049, 3073, 3110, 3122, 3127, 3129, 3133, 3134, 3150, 3154, 3163, 3163, 3174, 3246
Zero-point energy: 174.9 kcal/mol
Entropy at 298.15 K (vibrations below 60 cm^-1 counted as 60): 572.3 J/(mol K)
Rotational constants (GHz): 0.940, 0.307, 0.252

**CC(=O)Nc1nc(C)nc([Si](C)(C)CN)n1, C9H17N5OSi**

33
C9H17N5OSi
H 0.6827 2.1948 3.4298
H 1.2820 -2.7515 -0.9507
N 0.8228 1.1813 -0.9510
H 1.4425 3.7733 -1.5541
C 0.2284 -2.7638 -0.6732
H 1.4859 0.0465 -2.8986
C 1.3044 2.1693 -0.1770
H -0.3866 -1.3494 3.0587
Si -0.6150 -1.2236 -1.2859
H 0.1511 -2.8407 0.4117
C 0.1206 0.2382 -0.3130
C -0.2823 -0.9348 -3.1059
N 1.1631 -0.8061 -3.3398
H -2.9388 -0.3550 -1.2973
N 0.2458 1.3766 3.0323
H -2.6162 -1.3136 0.1494
C -2.4434 -1.2524 -0.9255
N -0.1140 0.2358 1.0124
O -0.3739 0.9551 5.1320
H -0.2263 -3.6537 -1.1105
N 1.1297 2.2567 1.1343
H 1.3558 -0.7224 -4.3285
H 2.8967 2.7995 -1.4300
H -1.8668 -0.4579 2.8218
C -1.0878 -0.6776 3.5477
C -0.4007 0.5817 3.9802
H -0.6472 -1.8145 -3.6442
H -1.5070 -1.1357 4.4369
C 0.4111 1.2593 1.6759
C 2.0874 3.2440 -0.8538
H 2.4856 3.9410 -0.1240
H -2.9160 -2.1174 -1.3932
H -0.8736 -0.0831 -3.4672

Vibrational wavenumbers, cm⁻¹: 11, 42, 46, 65, 69, 83, 110, 120, 141, 149, 159, 170, 179, 189, 198, 210, 214, 242, 287, 338, 347, 382, 404, 435, 568, 570, 579, 584, 628, 670, 692, 704, 722, 730, 739, 771, 810, 836, 839, 853, 870, 920, 934, 995, 1011, 1035, 1066, 1069, 1070, 1084, 1110, 1170, 1273, 1284, 1289, 1312, 1333, 1360, 1369, 1402, 1416, 1429, 1458, 1459, 1460, 1467, 1473, 1476, 1477, 1481, 1487, 1543, 1578, 1606, 1665, 1772, 2971, 3030, 3032, 3045, 3057, 3069, 3113, 3115, 3119, 3128, 3128, 3146, 3170, 3178, 3490, 3578, 3595
Zero-point energy: 167.3 kcal/mol
Entropy at 298.15 K (vibrations below 60 cm^-1 counted as 60): 602.0 J/(mol K)
Rotational constants (GHz): 0.652, 0.320, 0.233